Distorted molecules: calculated positions (Å) and forces (eV/Å, ±0.009); atoms in the order of the SMILES, hydrogens last

c1ccc(-c2cncs2)cc1

Energy above the relaxed shape: 2.87 eV

atom x y z Fx Fy Fz
C1 2.54 1.42 0.02 4.32 1.36 3.72
C2 2.19 0.65 1.06 -0.35 -2.85 5.59
C3 0.93 0.00 1.16 0.47 -1.07 -1.65
C4 0.18 0.05 0.00 -2.17 2.36 -2.10
C5 -1.13 -0.60 -0.16 0.25 -1.58 0.51
C6 -1.39 -1.86 0.35 -5.40 1.45 -1.90
N7 -2.73 -2.43 0.21 -0.58 5.03 -3.01
C8 -3.49 -1.42 -0.54 2.57 -1.98 0.52
S9 -2.50 0.01 -1.02 -0.76 -1.64 0.98
C10 0.51 1.05 -1.05 -5.04 -4.77 1.47
C11 1.63 1.63 -0.91 3.02 5.55 -6.09
H12 3.46 2.05 0.16 -0.93 -0.88 -0.73
H13 2.76 0.43 2.08 -0.38 1.03 -2.61
H14 0.60 -0.77 1.91 0.67 1.21 -0.35
H15 -0.81 -2.48 0.87 2.67 -1.91 1.87
H16 -4.48 -1.54 -1.12 1.70 -0.09 1.57
H17 -0.09 1.25 -1.95 -0.12 -0.40 0.61
H18 1.86 2.35 -1.78 0.07 -0.82 1.60

C=CCc1cccc(/C=C/C#N)c1

Energy above the relaxed shape: 5.78 eV

atom x y z Fx Fy Fz
C1 2.32 -2.64 1.17 -3.08 0.99 0.94
C2 1.49 -1.69 1.71 2.95 -4.25 -1.02
C3 1.77 -0.30 1.61 -4.72 0.33 8.93
C4 0.63 0.39 1.18 -5.04 6.08 -4.28
C5 0.16 1.70 1.67 1.03 -1.99 2.10
C6 -0.86 2.46 1.11 3.46 -0.77 3.63
C7 -1.31 1.98 0.00 -7.64 5.17 -4.99
C8 -1.01 0.92 -0.70 4.66 -2.95 3.04
C9 -1.58 0.61 -1.87 -0.96 -6.03 -8.26
C10 -1.19 -0.61 -2.72 -6.10 6.77 -0.39
C11 -2.04 -0.91 -3.95 12.74 3.02 19.02
N12 -2.61 -1.01 -4.82 -10.89 -2.20 -16.65
C13 0.02 0.17 -0.10 1.44 -2.74 0.69
H14 3.11 -2.51 0.52 1.64 0.95 -0.91
H15 1.96 -3.64 1.14 -0.15 -0.96 0.52
H16 0.70 -2.10 2.29 -0.83 0.32 0.30
H17 1.82 0.21 2.81 0.51 -1.61 -2.86
H18 2.57 -0.04 1.19 6.55 1.82 -3.56
H19 0.51 1.97 2.68 0.20 0.10 -0.43
H20 -1.15 3.32 1.62 -0.63 1.18 0.34
H21 -2.19 2.57 -0.60 1.92 -0.86 1.82
H22 -2.39 1.15 -2.37 0.39 0.33 0.68
H23 -0.61 -1.29 -2.32 2.92 -3.37 1.41
H24 0.40 -0.77 -0.57 -0.40 0.66 -0.06

C=C[C@H](CCl)O/C=C/B(O)O

Energy above the relaxed shape: 1.05 eV

atom x y z Fx Fy Fz
C1 -0.79 -2.60 -0.82 -1.02 -2.75 0.77
C2 0.08 -1.74 -1.20 4.08 0.70 -0.58
C3 -0.17 -0.33 -1.52 -0.55 1.55 -2.39
C4 0.30 0.05 -3.03 -1.43 -0.88 2.21
Cl5 -0.67 -0.90 -4.21 0.66 0.13 0.36
O6 0.53 0.57 -0.70 0.49 0.49 0.68
C7 0.07 0.71 0.59 0.45 -1.47 -3.94
C8 0.68 1.41 1.46 1.60 2.33 3.75
B9 0.16 1.47 2.95 -1.73 -1.21 -0.46
O10 -1.02 0.76 3.28 2.93 -0.36 -6.26
O11 0.72 2.15 3.99 0.32 0.04 -0.38
H12 -0.50 -3.65 -0.58 -0.48 1.15 -0.24
H13 -1.81 -2.30 -0.78 -0.80 -0.14 0.23
H14 1.17 -2.02 -1.28 -1.28 0.29 0.12
H15 -1.22 -0.08 -1.47 -0.51 -0.17 0.09
H16 1.34 -0.18 -2.99 0.58 -0.19 -0.86
H17 0.09 1.08 -3.26 0.15 0.23 0.22
H18 -0.73 0.14 0.80 -2.61 -1.62 0.60
H19 1.56 1.91 1.13 0.54 0.41 0.02
H20 -1.25 0.94 4.10 -1.72 1.10 5.81
H21 1.52 2.55 3.66 0.36 0.37 0.26

CC(C)(C)c1ccc(-c2ccc(Cl)cc2)o1

Energy above the relaxed shape: 7.08 eV

atom x y z Fx Fy Fz
C1 -1.16 3.77 -0.13 3.61 -2.20 5.47
C2 -0.79 2.45 -0.78 -0.85 -4.34 1.55
C3 -2.01 1.71 -1.38 -3.29 4.07 1.64
C4 0.26 2.45 -1.82 2.15 8.57 2.17
C5 -0.39 1.40 0.23 1.15 -0.70 3.68
C6 -0.23 1.31 1.65 -3.27 12.57 -2.57
C7 0.25 0.26 2.07 3.39 -12.18 -0.72
C8 0.31 -0.73 0.88 -3.13 14.97 4.47
C9 0.64 -1.92 0.76 3.24 -10.87 -3.56
C10 0.60 -2.44 -0.58 3.18 -4.48 1.41
C11 1.23 -3.81 -0.78 -4.51 1.67 -2.11
C12 1.36 -4.71 0.28 1.25 2.22 -2.26
Cl13 1.96 -6.22 -0.07 0.31 -1.92 -0.07
C14 1.50 -4.15 1.53 0.41 -3.45 3.50
C15 1.18 -2.89 1.76 -2.31 6.06 1.73
O16 -0.04 0.21 -0.18 0.48 -3.71 -1.50
H17 -1.89 3.66 0.72 0.24 0.03 -1.47
H18 -1.40 4.33 -0.91 -1.31 3.28 -2.59
H19 -0.18 4.17 0.53 -2.32 -0.69 -2.24
H20 -2.34 2.46 -2.09 -0.37 0.08 -1.12
H21 -2.94 1.91 -0.60 2.24 -1.63 -1.65
H22 -1.90 0.79 -1.90 0.18 -0.75 0.42
H23 0.61 1.62 -2.18 0.98 -5.00 -2.23
H24 0.02 3.26 -2.60 0.47 -1.42 0.82
H25 1.29 2.86 -1.26 -2.38 -0.60 -1.45
H26 -0.25 2.28 2.23 -0.38 -1.29 -0.49
H27 0.60 -0.16 2.98 -0.09 0.49 0.97
H28 0.40 -1.92 -1.47 -0.47 0.84 -0.57
H29 1.00 -4.19 -1.86 1.15 0.48 2.09
H30 1.75 -4.86 2.43 -0.36 1.60 -1.89
H31 1.12 -2.35 2.79 0.61 -1.69 -1.46